Proton affinities, calculated (isolated molecules, 298.15 K, machine-learned potential, ±2 kJ/mol):

**CC(C)CNc1cccc(CO)c1**

ion formed: atom | proton affinity (kJ/mol)
CC(C)C[NH2+]c1cccc(CO)c1: N | 944
CC(C)CNc1cccc(C[OH2+])c1: O | 824

**N#CCC=NCF**

N#CCC=[NH+]CF: N | 851
[NH+]#CCC=NCF: N | 794

**OB(O)CC=Cc1ccccc1**

OB([OH2+])CC=Cc1ccccc1: O | 800

**N#CCC(=O)C=CCN**

N#CCC(=O)C=CC[NH3+]: N | 916
N#CCC(=[OH+])C=CCN: O | 833
[NH+]#CCC(=O)C=CCN: N | 802

**COC(=O)CCc1ccccc1N**

COC(=O)CCc1ccccc1[NH3+]: N | 959

**C=CCC(C)(C)CO**

C=CCC(C)(C)C[OH2+]: O | 833

**Fc1cscn1**

Fc1csc[nH+]1: N | 860

**C=CC=CCCN**

C=CC=CCC[NH3+]: N | 931